# Calculated bond lengths and angles (gas phase, atoms numbered as in the SMILES, hydrogens last)

## CC[C@](F)(C(F)F)[Si@](C)(CC(=O)O)c1cccc2cnnnc12

bond: length (Å)
- C1-C2: 1.525
- C2-C3: 1.522
- C3-F4: 1.418
- C3-C5: 1.517
- C5-F6: 1.362
- C5-F7: 1.358
- C3-Si8: 1.928
- Si8-C9: 1.857
- Si8-C10: 1.878
- C10-C11: 1.496
- C11=O12: 1.209
- C11-O13: 1.343
- Si8-C14: 1.882
- C14:C15: 1.381
- C15:C16: 1.416
- C16:C17: 1.371
- C17:C18: 1.411
- C18:C19: 1.409
- C19:N20: 1.310
- N20:N21: 1.367
- N21:N22: 1.287
- N22:C23: 1.370
- C23:C14: 1.419
- C23:C18: 1.400
- C1-H24: 1.089
- C1-H25: 1.089
- C1-H26: 1.088
- C2-H27: 1.091
- C2-H28: 1.091
- C5-H29: 1.089
- C9-H30: 1.090
- C9-H31: 1.089
- C9-H32: 1.090
- C10-H33: 1.095
- C10-H34: 1.087
- O13-H35: 0.966
- C15-H36: 1.082
- C16-H37: 1.081
- C17-H38: 1.082
- C19-H39: 1.084

angle: value (degrees)
- C1-C2-C3: 114.5
- C2-C3-F4: 107.6
- C2-C3-C5: 111.2
- C2-C3-Si8: 113.8
- F4-C3-C5: 104.0
- F4-C3-Si8: 105.7
- C5-C3-Si8: 113.6
- C3-C5-F6: 110.8
- C3-C5-F7: 109.7
- F6-C5-F7: 106.8
- C3-Si8-C9: 109.6
- C3-Si8-C10: 108.3
- C3-Si8-C14: 105.7
- C9-Si8-C10: 111.5

## CC[C@](F)(C(F)F)[Si@@](C)(CC(=O)O)c1cccc2cnnnc12

bond: length (Å)
- C1-C2: 1.526
- C2-C3: 1.525
- C3-F4: 1.419
- C3-C5: 1.517
- C5-F6: 1.360
- C5-F7: 1.358
- C3-Si8: 1.938
- Si8-C9: 1.858
- Si8-C10: 1.887
- C10-C11: 1.493
- C11=O12: 1.204
- C11-O13: 1.349
- Si8-C14: 1.885
- C14:C15: 1.382
- C15:C16: 1.416
- C16:C17: 1.371
- C17:C18: 1.410
- C18:C19: 1.409
- C19:N20: 1.310
- N20:N21: 1.366
- N21:N22: 1.285
- N22:C23: 1.367
- C23:C14: 1.421
- C23:C18: 1.399
- C1-H24: 1.088
- C1-H25: 1.089
- C1-H26: 1.089
- C2-H27: 1.089
- C2-H28: 1.092
- C5-H29: 1.089
- C9-H30: 1.087
- C9-H31: 1.091
- C9-H32: 1.090
- C10-H33: 1.088
- C10-H34: 1.092
- O13-H35: 0.966
- C15-H36: 1.079
- C16-H37: 1.081
- C17-H38: 1.082
- C19-H39: 1.084

angle: value (degrees)
- C1-C2-C3: 114.7
- C2-C3-F4: 107.0
- C2-C3-C5: 110.6
- C2-C3-Si8: 111.7
- F4-C3-C5: 104.0
- F4-C3-Si8: 107.4
- C5-C3-Si8: 115.5
- C3-C5-F6: 111.1
- C3-C5-F7: 109.9
- F6-C5-F7: 106.9
- C3-Si8-C9: 106.3
- C3-Si8-C10: 105.2
- C3-Si8-C14: 109.7
- C9-Si8-C10: 112.5

## CNc1nnc(C(F)(F)OC)c(N)c1C#N

bond: length (Å)
- C1-N2: 1.449
- N2-C3: 1.347
- C3:N4: 1.339
- N4:N5: 1.328
- N5:C6: 1.315
- C6-C7: 1.508
- C7-F8: 1.371
- C7-F9: 1.339
- C7-O10: 1.363
- O10-C11: 1.436
- C6:C12: 1.421
- C12-N13: 1.353
- C12:C14: 1.389
- C14-C15: 1.421
- C15#N16: 1.161
- C14:C3: 1.414
- C1-H17: 1.086
- C1-H18: 1.087
- C1-H19: 1.089
- N2-H20: 1.003
- C11-H21: 1.084
- C11-H22: 1.087
- C11-H23: 1.086
- N13-H24: 1.004
- N13-H25: 1.005

angle: value (degrees)
- C1-N2-C3: 122.1
- N2-C3-N4: 116.8
- N2-C3-C14: 120.8
- N4-C3-C14: 122.4
- C3-N4-N5: 118.5
- N4-N5-C6: 122.3
- N5-C6-C7: 115.8
- N5-C6-C12: 123.2
- C7-C6-C12: 121.0
- C6-C7-F8: 109.5
- C6-C7-F9: 111.9
- C6-C7-O10: 110.0
- F8-C7-F9: 105.3
- F8-C7-O10: 109.1

## C#Cc1nc2c(n1[C@H](C)[C@]13CCNC[C@H]1CCNC3)CCC2

bond: length (Å)
- C1#C2: 1.207
- C2-C3: 1.421
- C3:N4: 1.329
- N4:C5: 1.360
- C5:C6: 1.360
- C6:N7: 1.370
- N7-C8: 1.473
- C8-C9: 1.526
- C8-C10: 1.561
- C10-C11: 1.538
- C11-C12: 1.530
- C12-N13: 1.459
- N13-C14: 1.457
- C14-C15: 1.533
- C15-C16: 1.532
- C16-C17: 1.517
- C17-N18: 1.454
- N18-C19: 1.457
- C6-C20: 1.491
- C20-C21: 1.559
- C21-C22: 1.554
- N7:C3: 1.386
- C15-C10: 1.550
- C22-C5: 1.494
- C19-C10: 1.533
- C1-H23: 1.061
- C8-H24: 1.090
- C9-H25: 1.089
- C9-H26: 1.088
- C9-H27: 1.086
- C11-H28: 1.090
- C11-H29: 1.093
- C12-H30: 1.090
- C12-H31: 1.093
- N13-H32: 1.012
- C14-H33: 1.094
- C14-H34: 1.092
- C15-H35: 1.094
- C16-H36: 1.093
- C16-H37: 1.091
- C17-H38: 1.102
- C17-H39: 1.090
- N18-H40: 1.010
- C19-H41: 1.099
- C19-H42: 1.091
- C20-H43: 1.088
- C20-H44: 1.094
- C21-H45: 1.088
- C21-H46: 1.089
- C22-H47: 1.092
- C22-H48: 1.089

angle: value (degrees)
- C1-C2-C3: 176.6
- C2-C3-N4: 122.1
- C2-C3-N7: 125.1
- N4-C3-N7: 112.8
- C3-N4-C5: 104.0
- N4-C5-C6: 111.5
- N4-C5-C22: 136.0
- C6-C5-C22: 112.2
- C5-C6-N7: 107.1
- C5-C6-C20: 113.7
- N7-C6-C20: 138.6
- C6-N7-C8: 124.7
- C6-N7-C3: 104.6
- C8-N7-C3: 130.7

## C/C(=C/[S@](C)=O)CCl

bond: length (Å)
- C1-C2: 1.497
- C2=C3: 1.337
- C3-S4: 1.775
- S4-C5: 1.798
- S4=O6: 1.480
- C2-C7: 1.496
- C7-Cl8: 1.799
- C1-H9: 1.091
- C1-H10: 1.091
- C1-H11: 1.087
- C3-H12: 1.085
- C5-H13: 1.087
- C5-H14: 1.088
- C5-H15: 1.089
- C7-H16: 1.086
- C7-H17: 1.084

angle: value (degrees)
- C1-C2-C3: 122.0
- C1-C2-C7: 116.0
- C3-C2-C7: 121.9
- C2-C3-S4: 124.7
- C3-S4-C5: 95.4
- C3-S4-O6: 106.4
- C5-S4-O6: 106.9
- C2-C7-Cl8: 109.9

## CN[C@@]1(OC)[C@@H](CC(N)=O)NCNC[C@H]1O

bond: length (Å)
- C1-N2: 1.461
- N2-C3: 1.451
- C3-O4: 1.420
- O4-C5: 1.413
- C3-C6: 1.558
- C6-C7: 1.535
- C7-C8: 1.511
- C8-N9: 1.356
- C8=O10: 1.221
- C6-N11: 1.468
- N11-C12: 1.474
- C12-N13: 1.438
- N13-C14: 1.453
- C14-C15: 1.543
- C15-O16: 1.414
- C15-C3: 1.546
- C1-H17: 1.092
- C1-H18: 1.088
- C1-H19: 1.088
- N2-H20: 1.012
- C5-H21: 1.091
- C5-H22: 1.087
- C5-H23: 1.094
- C6-H24: 1.100
- C7-H25: 1.090
- C7-H26: 1.086
- N9-H27: 1.001
- N9-H28: 1.004
- N11-H29: 1.015
- C12-H30: 1.088
- C12-H31: 1.097
- N13-H32: 1.012
- C14-H33: 1.091
- C14-H34: 1.089
- C15-H35: 1.090
- O16-H36: 0.971

angle: value (degrees)
- C1-N2-C3: 115.1
- N2-C3-O4: 109.3
- N2-C3-C6: 109.8
- N2-C3-C15: 112.6
- O4-C3-C6: 110.7
- O4-C3-C15: 102.5
- C6-C3-C15: 111.8
- C3-O4-C5: 116.7
- C3-C6-C7: 113.5
- C3-C6-N11: 112.1
- C7-C6-N11: 109.0
- C6-C7-C8: 110.1
- C7-C8-N9: 115.8
- C7-C8-O10: 122.3